**Tautomers, calculated (isolated molecules, 298.15 K, ±0.02 eV)**

tautomer A                      tautomer B                      ΔH (A to B) (eV)  ΔG (A to B) (eV)
CN(C)C1CC(=O)N(Cc2ccccc2)C1     CN(C)C1C=C(O)N(Cc2ccccc2)C1     1.226             1.235
CN(C)C1CC(=O)N(F)C1             CN(C)C1C=C(O)N(F)C1             0.674             0.654
CN(C)C1CC(=O)N(N(C)C)C1         CN(C)C1C=C(O)N(N(C)C)C1         1.011             1.030
CN(C)C1CC(=O)N(O)C1             CN(C)C1C=C(O)N(O)C1             0.968             0.959
CN(C)C1CC(=O)N(S(C)(=O)=O)C1    CN(C)C1C=C(O)N(S(C)(=O)=O)C1    0.816             0.835
CN(C)C1CC(=O)N(S)C1             CN(C)C1C=C(O)N(S)C1             1.000             1.016
CN(C)C1CC(=O)N([N+](=O)[O-])C1  CN(C)C1C=C(O)N([N+](=O)[O-])C1  0.634             0.654
CN(C)C1CNC(=O)C1                CN(C)C1CN=C(O)C1                0.502             0.510
CN(C)C1CNC(=O)C1                CN(C)C1C=C(O)NC1                1.123             1.126